Bonds broken and formed, computed (isolated molecules, 298.15 K, bond dissociation enthalpies in kcal/mol, ±0.5 kcal/mol):

O=C(O)CN=CCCl + bromine, BrBr → O=C(O)CN=CBr + ClCBr
Broken: C-C in O=C(O)CN=CCCl 88.4, Br-Br in bromine, BrBr 46.0
Formed: C-Br in O=C(O)CN=CBr 73.0, C-Br in ClCBr 64.6
ΔH = 134.4 - 137.6 = -3.2 kcal/mol